## Proton affinities, computed (gas phase, 298.15 K, ±0.5 kcal/mol)

### C=C(C)C1CC=CC(=O)C1

ion formed	atom	proton affinity (kcal/mol)
C=C(C)C1CC=CC(=[OH+])C1	O	207.4

### C=CCC1CC=CC(=O)C1

ion formed	atom	proton affinity (kcal/mol)
C=CCC1CC=CC(=[OH+])C1	O	207.8

### CC#CC1CC=CC(=O)C1

ion formed	atom	proton affinity (kcal/mol)
CC#CC1CC=CC(=[OH+])C1	O	207.0

### CC(=O)C1CC=CC(=O)C1

ion formed	atom	proton affinity (kcal/mol)
CC(=O)C1CC=CC(=[OH+])C1	O	209.0
CC(=[OH+])C1CC=CC(=O)C1	O	197.2